Conformers (calculated, gas phase, atoms numbered as in the SMILES, hydrogens last, ±0.4 kJ/mol):

O=S(=O)(C1CCCCCC1)C1CCCCC1

conformer  shape                                                         energy above the lowest (kJ/mol)
1          O1-S2-C4-C5 64°; O1-S2-C11-C12 -68°; S2 on C11 equatorial     0.0
2          O1-S2-C4-C5 -75°; O1-S2-C11-C12 -172°; S2 on C11 equatorial   3.0
3          O1-S2-C4-C5 -167°; O1-S2-C11-C12 -179°; S2 on C11 equatorial  6.7
4          O1-S2-C4-C5 60°; O1-S2-C11-C12 66°; S2 on C11 equatorial      8.6
5          O1-S2-C4-C5 62°; O1-S2-C11-C12 -155°; S2 on C11 equatorial    10.1

C[C@@]1(C(N)=O)CCNCO1

conformer  shape                                                                       energy above the lowest (kJ/mol)
1          C1-C2-C3-N4 -120°; C2-C3-N4-H14 -180°; C1 on C2 axial; C3 on C2 equatorial  0.0
2          C1-C2-C3-N4 -86°; C2-C3-N4-H14 176°; C1 on C2 equatorial; C3 on C2 axial    10.7
3          C1-C2-C3-N4 -101°; C2-C3-N4-H14 170°                                        12.3
4          C1-C2-C3-N4 -125°; C2-C3-N4-H14 0°; C1 on C2 axial; C3 on C2 equatorial     13.8

C/C(=C/C(C)(C)C)B(O)O

conformer  shape                                                                       energy above the lowest (kJ/mol)
1          C2-C3-C4-C5 123°; C1-C2-B8-O9 -90°; C2-B8-O9-H24 -6°; C2-B8-O10-H25 -174°   0.0
2          C2-C3-C4-C5 124°; C1-C2-B8-O9 -88°; C2-B8-O9-H24 -6°; C2-B8-O10-H25 6°      5.5
3          C2-C3-C4-C5 -121°; C1-C2-B8-O9 87°; C2-B8-O9-H24 -174°; C2-B8-O10-H25 174°  14.6

FC[C@@H]1N[C@@H]1C(F)(F)F

conformer  shape                                energy above the lowest (kJ/mol)
1          F1-C2-C3-N4 -96°; N4-C5-C6-F7 -159°  0.0
2          F1-C2-C3-N4 -81°; N4-C5-C6-F7 -141°  5.4
3          F1-C2-C3-N4 162°; N4-C5-C6-F7 94°    8.3
4          F1-C2-C3-N4 41°; N4-C5-C6-F7 -127°   19.2